**Tautomers (calculated, isolated molecules, 298.15 K, machine-learned potential, ±1.7 kJ/mol)**

| tautomer A | tautomer B | ΔH (A to B) (kJ/mol) | ΔG (A to B) (kJ/mol) | B at equilibrium (%) |
| --- | --- | --- | --- | --- |
| C=C(O)ONCC#CC | CC#CCNOC(C)=O | -107.4 | -109.7 | >99 |
| C=C(O)ONCB(O)O | CC(=O)ONCB(O)O | -107.0 | -113.5 | >99 |
| C=C(O)ONCBr | CC(=O)ONCBr | -114.6 | -115.5 | >99 |
| C=C(O)ONCC(C)C | CC(=O)ONCC(C)C | -103.2 | -107.6 | >99 |
| C=C(O)ONC=C(N)O | CC(=O)ONCC(N)=O | -190.3 | -194.8 | >99 |
| CC(=O)ONC=C(N)O | CC(=O)ONCC(N)=O | -79.2 | -80.1 | >99 |
| C=C(O)ONCC(N)=O | CC(=O)ONCC(N)=O | -109.7 | -112.7 | >99 |
| CC(=O)ONCC(=N)O | CC(=O)ONCC(N)=O | -68.6 | -71.0 | >99 |
| C=C(O)ONCC1CC1 | CC(=O)ONCC1CC1 | -103.1 | -108.1 | >99 |
| C=C(O)ONCC1CO1 | CC(=O)ONCC1CO1 | -104.5 | -105.0 | >99 |
| CC(=O)ONC=CO | CC(=O)ONCC=O | -18.6 | -20.5 | >99 |
| C=C(O)ONC=CO | CC(=O)ONCC=O | -137.4 | -142.7 | >99 |
| C=C(O)ONCC=O | CC(=O)ONCC=O | -105.3 | -109.4 | >99 |